# Bond lengths and angles (calculated, gas phase, atoms numbered as in the SMILES, hydrogens last)

## FC(F)(F)Oc1ncccc1C1CCC1

bond: length (Å)
- F1-C2: 1.325
- C2-F3: 1.324
- C2-F4: 1.326
- C2-O5: 1.358
- O5-C6: 1.383
- C6:N7: 1.308
- N7:C8: 1.342
- C8:C9: 1.380
- C9:C10: 1.395
- C10:C11: 1.385
- C11-C12: 1.494
- C12-C13: 1.544
- C13-C14: 1.544
- C14-C15: 1.543
- C11:C6: 1.402
- C15-C12: 1.551

angle: value (degrees)
- F1-C2-F3: 108.7
- F1-C2-F4: 108.1
- F1-C2-O5: 112.7
- F3-C2-F4: 108.0
- F3-C2-O5: 113.0
- F4-C2-O5: 106.1
- C2-O5-C6: 120.2
- O5-C6-N7: 119.3
- O5-C6-C11: 114.2
- N7-C6-C11: 126.5
- C6-N7-C8: 116.9
- N7-C8-C9: 122.8
- C8-C9-C10: 118.5
- C9-C10-C11: 120.2

## FC(F)(F)c1cccnc1-c1cccs1

bond: length (Å)
- F1-C2: 1.335
- C2-F3: 1.343
- C2-F4: 1.338
- C2-C5: 1.505
- C5:C6: 1.391
- C6:C7: 1.384
- C7:C8: 1.387
- C8:N9: 1.327
- N9:C10: 1.344
- C10-C11: 1.468
- C11:C12: 1.376
- C12:C13: 1.416
- C13:C14: 1.367
- C14:S15: 1.704
- C10:C5: 1.410
- S15:C11: 1.728

angle: value (degrees)
- F1-C2-F3: 107.4
- F1-C2-F4: 106.7
- F1-C2-C5: 112.5
- F3-C2-F4: 106.2
- F3-C2-C5: 112.2
- F4-C2-C5: 111.5
- C2-C5-C6: 117.3
- C2-C5-C10: 124.0
- C6-C5-C10: 118.8
- C5-C6-C7: 120.0
- C6-C7-C8: 117.5
- C7-C8-N9: 123.3
- C8-N9-C10: 120.1
- N9-C10-C11: 112.7